**Enthalpies of isomers (computed, isolated molecules, 298.15 K, machine-learned potential, ±0.011 eV)**

C3H8N2OS2

isomer,enthalpy above the lowest of these (eV)
NCSSCC(N)=O,0.000
O=C(NCS)NCS,0.022

C9H15F3O3S

isomer,enthalpy above the lowest of these (eV)
CCO[C@]1(OC)CCS[C@H](OC(F)(F)F)C1,0.000
CCO[C@]1(OC)CCS[C@@H](OC(F)(F)F)C1,0.006

C12H12F2O2

isomer,enthalpy above the lowest of these (eV)
O=C(/C=C/[C@H](O)C(F)F)Cc1ccccc1,0.000
O=C(/C=C\[C@H](O)C(F)F)Cc1ccccc1,0.015